**Computed geometry and vibrations (isolated molecules, Å, at the energy minimum)**

CO/C=C/C=N\[Si](C)(C)C, C7H15NOSi

Frequencies (harmonic, cm-1): 23, 65, 66, 124, 143, 147, 154, 169, 175, 199, 221, 224, 261, 269, 336, 340, 465, 549, 598, 646, 672, 693, 701, 722, 764, 777, 838, 862, 865, 881, 955, 982, 994, 1154, 1184, 1206, 1261, 1286, 1286, 1293, 1301, 1356, 1435, 1454, 1458, 1460, 1468, 1469, 1476, 1478, 1504, 1514, 1674, 1694, 2999, 3026, 3027, 3030, 3030, 3102, 3107, 3108, 3113, 3113, 3114, 3118, 3170, 3191, 3215
Zero-point energy: 548.8 kJ/mol
Entropy at 298.15 K (vibrations below 60 cm^-1 counted as 60): 493.1 J/(mol K)
Rotational constants (GHz): 2.161, 0.506, 0.473

25
CO/C=C/C=N\[Si](C)(C)C C7H15NOSi
C 2.6725 -1.2126 2.4106
O 2.2295 -2.4976 2.0016
C 1.2408 -2.5163 1.0978
C 0.6132 -1.4705 0.5330
C -0.4488 -1.7275 -0.4348
N -1.1577 -0.8813 -1.0663
Si -1.1168 0.8578 -1.0039
C -2.4224 1.4613 -2.1817
C 0.5496 1.5048 -1.5542
C -1.5169 1.4676 0.7184
H 3.4631 -1.3811 3.1326
H 3.0585 -0.6519 1.5586
H 1.8573 -0.6559 2.8740
H 0.9696 -3.5322 0.8411
H 0.8685 -0.4495 0.7741
H -0.6323 -2.7941 -0.6146
H -2.2196 1.1096 -3.1937
H -3.4040 1.0852 -1.8920
H -2.4676 2.5513 -2.2026
H 0.5246 2.5924 -1.6438
H 1.3476 1.2466 -0.8571
H 0.8159 1.0969 -2.5301
H -1.6173 2.5545 0.7259
H -0.7470 1.1991 1.4425
H -2.4604 1.0435 1.0644

CO/C=C\C=N/[Si](C)(C)C, C7H15NOSi

Frequencies (harmonic, cm-1): 30, 44, 47, 78, 132, 139, 146, 159, 166, 173, 176, 218, 227, 252, 339, 361, 486, 499, 596, 673, 684, 694, 702, 750, 756, 781, 794, 863, 865, 880, 944, 960, 984, 1133, 1166, 1184, 1219, 1286, 1288, 1294, 1300, 1395, 1449, 1455, 1459, 1461, 1468, 1469, 1477, 1493, 1507, 1512, 1672, 1692, 3027, 3028, 3029, 3030, 3058, 3103, 3108, 3109, 3113, 3114, 3117, 3118, 3148, 3167, 3210
Zero-point energy: 547.0 kJ/mol
Entropy at 298.15 K (vibrations below 60 cm^-1 counted as 60): 505.2 J/(mol K)
Rotational constants (GHz): 2.729, 0.429, 0.422

25
CO/C=C\C=N/[Si](C)(C)C C7H15NOSi
C 4.3625 2.0819 -0.1098
O 3.2256 1.3176 -0.4854
C 2.1604 1.4693 0.3264
C 1.0407 0.7397 0.1980
C 0.8719 -0.3035 -0.8107
N -0.1580 -1.0292 -1.0018
Si -1.6902 -1.0272 -0.1713
C -2.5607 0.6062 -0.4321
C -1.4797 -1.3872 1.6523
C -2.6988 -2.3905 -0.9347
H 5.1096 1.9234 -0.8792
H 4.7519 1.7463 0.8516
H 4.1144 3.1425 -0.0562
H 2.2548 2.2321 1.0925
H 0.2348 0.9486 0.8860
H 1.7416 -0.4534 -1.4544
H -2.6763 0.8069 -1.4980
H -3.5567 0.5896 0.0140
H -2.0105 1.4402 0.0049
H -2.4534 -1.5353 2.1229
H -0.9703 -0.5843 2.1852
H -0.9003 -2.3006 1.7945
H -3.6826 -2.4705 -0.4697
H -2.1912 -3.3493 -0.8235
H -2.8393 -2.2131 -2.0015

CC(C)(C)[C@@H]1CCC[C@@H](C(=O)O)C1, C11H20O2

Frequencies (harmonic, cm-1): 32, 52, 78, 133, 168, 231, 241, 269, 275, 291, 310, 344, 348, 364, 386, 398, 443, 459, 491, 503, 595, 630, 659, 721, 751, 802, 842, 868, 898, 919, 929, 945, 952, 959, 980, 1020, 1040, 1054, 1068, 1091, 1127, 1131, 1157, 1165, 1218, 1229, 1254, 1262, 1287, 1304, 1321, 1344, 1344, 1367, 1375, 1385, 1386, 1401, 1402, 1407, 1429, 1432, 1485, 1488, 1490, 1494, 1496, 1503, 1508, 1520, 1522, 1529, 1813, 2997, 3016, 3023, 3024, 3027, 3033, 3041, 3041, 3079, 3083, 3093, 3095, 3097, 3099, 3102, 3104, 3109, 3112, 3124, 3770
Zero-point energy: 784.7 kJ/mol
Entropy at 298.15 K (vibrations below 60 cm^-1 counted as 60): 474.7 J/(mol K)
Rotational constants (GHz): 1.287, 0.529, 0.436

33
CC(C)(C)[C@@H]1CCC[C@@H](C(=O)O)C1 C11H20O2
C -1.6628 0.6818 -2.2121
C -1.3992 0.5031 -0.7161
C -2.3669 1.4237 0.0359
C -1.7448 -0.9378 -0.3341
C 0.0528 0.9511 -0.3725
C 1.1652 0.5534 -1.3567
C 1.7069 -0.8602 -1.1752
C 2.2149 -1.0545 0.2471
C 1.0985 -0.7833 1.2439
C 1.5847 -0.9112 2.6625
O 2.7319 -0.9022 3.0261
O 0.5553 -1.0140 3.5353
C 0.5067 0.6275 1.0609
H -2.7277 0.5631 -2.4165
H -1.1272 -0.0558 -2.8096
H -1.3646 1.6763 -2.5495
H -2.2272 2.4632 -0.2645
H -3.3987 1.1449 -0.1825
H -2.2305 1.3613 1.1154
H -2.7635 -1.1591 -0.6574
H -1.0856 -1.6631 -0.8084
H -1.7079 -1.0872 0.7450
H -0.0003 2.0440 -0.4270
H 0.8447 0.7145 -2.3844
H 1.9983 1.2435 -1.1880
H 2.5187 -1.0317 -1.8834
H 0.9371 -1.6015 -1.4001
H 2.6073 -2.0615 0.3917
H 3.0392 -0.3647 0.4420
H 0.3084 -1.5230 1.1156
H 0.9528 -1.0559 4.4141
H -0.3073 0.7735 1.7704
H 1.2906 1.3417 1.3321

CSc1cc(NS(=O)(=O)C2CCCC2)cc([N+](=O)[O-])c1C(C)C, C15H22N2O4S2

Frequencies (harmonic, cm-1): 14, 22, 36, 39, 50, 55, 56, 78, 89, 118, 153, 167, 173, 191, 202, 209, 219, 234, 243, 248, 273, 283, 291, 312, 321, 364, 383, 397, 406, 429, 472, 507, 519, 527, 551, 587, 602, 621, 643, 652, 720, 737, 742, 755, 764, 779, 843, 860, 876, 886, 894, 906, 916, 925, 936, 937, 938, 953, 971, 980, 988, 1009, 1036, 1054, 1082, 1102, 1122, 1148, 1153, 1172, 1190, 1201, 1235, 1240, 1255, 1265, 1278, 1287, 1296, 1305, 1329, 1344, 1353, 1356, 1356, 1361, 1364, 1404, 1406, 1413, 1426, 1427, 1478, 1480, 1486, 1492, 1495, 1497, 1499, 1501, 1501, 1511, 1519, 1521, 1587, 1616, 1651, 3042, 3044, 3045, 3048, 3051, 3058, 3063, 3085, 3096, 3110, 3112, 3113, 3117, 3120, 3125, 3133, 3144, 3145, 3149, 3201, 3260, 3577
Zero-point energy: 961.1 kJ/mol
Entropy at 298.15 K (vibrations below 60 cm^-1 counted as 60): 686.7 J/(mol K)
Rotational constants (GHz): 0.334, 0.144, 0.119

45
CSc1cc(NS(=O)(=O)C2CCCC2)cc([N+](=O)[O-])c1C(C)C C15H22N2O4S2
C -0.4691 0.2221 3.9610
S 0.2812 -1.2697 3.2989
C 0.8660 -0.7595 1.7147
C 0.6336 0.5469 1.2863
C 1.0579 0.9821 0.0345
N 0.8003 2.3066 -0.3921
S -0.7274 2.9447 -0.3563
O -1.1773 2.9319 0.9986
O -0.6250 4.1681 -1.0843
C -1.7257 1.7929 -1.2688
C -3.1730 2.3303 -1.3881
C -3.3204 2.7067 -2.8626
C -2.4715 1.6578 -3.5745
C -1.2109 1.5917 -2.7084
C 1.7620 0.1183 -0.7857
C 2.0260 -1.1569 -0.3088
N 2.8460 -1.9781 -1.2121
O 2.4236 -2.1502 -2.3468
O 3.9081 -2.4029 -0.7825
C 1.5852 -1.6758 0.9050
C 1.8546 -3.1274 1.2646
C 0.5780 -3.9407 1.4945
C 2.8509 -3.2627 2.4170
H -1.3060 0.5584 3.3537
H -0.8355 -0.0696 4.9425
H 0.2605 1.0198 4.0764
H 0.1107 1.2515 1.9092
H 1.2738 2.5778 -1.2423
H -1.6847 0.8749 -0.6828
H -3.8621 1.5259 -1.1322
H -3.3688 3.1566 -0.7076
H -2.8998 3.6985 -3.0331
H -4.3591 2.7160 -3.1872
H -2.9855 0.6945 -3.5628
H -2.2493 1.9064 -4.6103
H -0.6548 0.6619 -2.8135
H -0.5527 2.4184 -2.9817
H 2.1053 0.4095 -1.7683
H 2.3339 -3.5777 0.3984
H 0.8427 -4.9958 1.5616
H 0.0610 -3.6682 2.4104
H -0.1158 -3.8184 0.6631
H 2.4618 -2.8420 3.3420
H 3.7838 -2.7578 2.1718
H 3.0672 -4.3170 2.5887